Proton affinities, calculated (isolated molecules, 298.15 K, from a machine-learned potential, ±1.9 kJ/mol)

**CC(=O)C=CCBr**

{"ion_formed": "CC(=[OH+])C=CCBr", "atom": "O", "proton_affinity_kj_per_mol": 837.5}

**CC(=O)CC=CCBr**

{"ion_formed": "CC(=[OH+])CC=CCBr", "atom": "O", "proton_affinity_kj_per_mol": 845.2}

**CC(=O)NC=CCBr**

{"ion_formed": "CC(=[OH+])NC=CCBr", "atom": "O", "proton_affinity_kj_per_mol": 879.2}

**FC(F)(F)OC=CCBr**

{"ion_formed": "FC(F)(F)[OH+]C=CCBr", "atom": "O", "proton_affinity_kj_per_mol": 659.6}

**N#Cc1ccc(C=CCBr)cc1**

{"ion_formed": "[NH+]#Cc1ccc(C=CCBr)cc1", "atom": "N", "proton_affinity_kj_per_mol": 821.1}